# Geometry and vibrations (calculated, isolated molecules, Å, at the energy minimum)

## NC(=O)OC(=O)c1cccc(O)c1, C8H7NO4

Harmonic vibrations (cm^-1): 23, 45, 78, 108, 169, 235, 284, 306, 338, 360, 407, 437, 444, 501, 536, 541, 586, 661, 689, 690, 768, 774, 824, 834, 869, 896, 932, 957, 1000, 1015, 1088, 1112, 1158, 1176, 1204, 1245, 1305, 1347, 1356, 1362, 1488, 1540, 1597, 1653, 1654, 1775, 1862, 3197, 3200, 3212, 3224, 3561, 3734, 3839
Zero-point energy: 91.8 kcal/mol
Entropy at 298.15 K (vibrations below 60 cm^-1 counted as 60): 445.6 J/(mol K)
Rotational constants (GHz): 1.698, 0.450, 0.356

20
NC(=O)OC(=O)c1cccc(O)c1
H -0.175 -1.430 1.034
C 0.410 0.195 -0.247
O -1.825 0.127 0.445
O -1.174 1.836 -0.914
C 0.636 -0.971 0.486
C 2.707 0.226 -0.938
O 2.197 -2.665 1.190
O -3.812 -0.294 1.335
H -3.004 2.079 -0.577
C 1.442 0.799 -0.961
C 1.906 -1.529 0.499
C -3.183 0.437 0.627
C 2.945 -0.934 -0.213
H 1.405 -2.976 1.633
H 3.923 -1.390 -0.187
H 1.240 1.699 -1.521
C -0.929 0.829 -0.295
N -3.631 1.522 -0.020
H -4.595 1.757 0.114
H 3.515 0.683 -1.490

## NC(=O)OC(=O)c1nnn[nH]1, C3H3N5O3

Harmonic vibrations (cm^-1): 39, 62, 89, 116, 217, 302, 341, 359, 422, 524, 582, 620, 649, 686, 741, 766, 795, 834, 869, 999, 1060, 1078, 1102, 1149, 1204, 1237, 1316, 1373, 1464, 1566, 1610, 1826, 1886, 3568, 3645, 3731
Zero-point energy: 55.5 kcal/mol
Entropy at 298.15 K (vibrations below 60 cm^-1 counted as 60): 406.8 J/(mol K)
Rotational constants (GHz): 3.113, 0.651, 0.538

14
NC(=O)OC(=O)c1nnn[nH]1
C -0.386 -0.511 0.027
C -0.445 -0.249 -1.425
H 0.807 1.457 -1.661
O 1.507 1.398 2.262
H 0.410 -0.336 3.735
N 0.183 -0.388 2.760
N -0.076 0.691 -3.347
O -0.969 -1.399 0.578
O 0.427 0.417 0.587
H -0.426 -1.095 2.387
C 0.759 0.519 1.963
N -1.122 -0.931 -2.320
N -0.872 -0.322 -3.502
N 0.202 0.750 -2.044

## NC(=O)O[C@@H]([C@@H]1CN1)[N+](=O)[O-], C4H7N3O4

Harmonic vibrations (cm^-1): 45, 74, 76, 86, 144, 175, 272, 334, 361, 378, 412, 486, 516, 611, 662, 680, 762, 795, 832, 886, 915, 946, 975, 998, 1044, 1116, 1131, 1150, 1175, 1234, 1271, 1302, 1327, 1346, 1400, 1410, 1434, 1517, 1630, 1636, 1850, 3138, 3144, 3194, 3241, 3514, 3622, 3752
Zero-point energy: 84.3 kcal/mol
Entropy at 298.15 K (vibrations below 60 cm^-1 counted as 60): 429.7 J/(mol K)
Rotational constants (GHz): 1.460, 1.010, 0.722

18
NC(=O)O[C@@H]([C@@H]1CN1)[N+](=O)[O-]
H 0.314 -1.201 -1.767
O -2.214 -0.562 0.247
C 0.442 -0.232 -2.227
O 0.341 -0.317 0.598
N -1.791 0.547 -0.011
N 1.550 0.617 -1.751
H -0.209 1.856 -1.852
C -0.284 0.781 0.028
O -2.447 1.519 -0.340
O -0.330 0.450 2.627
H 0.913 -2.292 1.742
H 0.254 -0.179 -3.288
H 0.543 -1.807 3.354
H 1.992 0.157 -0.963
C 0.184 -0.408 1.963
N 0.735 -1.559 2.402
C 0.176 0.956 -1.394
H -0.169 1.676 0.632

## NC(=O)OCC[C@@H]1CCNCNC1, C8H17N3O2

Harmonic vibrations (cm^-1): 28, 45, 60, 77, 146, 156, 207, 256, 310, 335, 342, 372, 391, 431, 463, 487, 504, 531, 563, 608, 677, 732, 780, 789, 796, 820, 879, 892, 899, 955, 959, 1002, 1011, 1053, 1070, 1096, 1104, 1138, 1143, 1145, 1200, 1214, 1220, 1262, 1286, 1303, 1309, 1346, 1352, 1362, 1370, 1376, 1386, 1404, 1408, 1431, 1433, 1468, 1481, 1488, 1492, 1500, 1503, 1509, 1522, 1626, 1807, 2964, 2965, 3011, 3024, 3032, 3034, 3064, 3067, 3079, 3082, 3092, 3092, 3144, 3515, 3543, 3616, 3747
Zero-point energy: 167.8 kcal/mol
Entropy at 298.15 K (vibrations below 60 cm^-1 counted as 60): 474.0 J/(mol K)
Rotational constants (GHz): 1.898, 0.349, 0.329

30
NC(=O)OCC[C@@H]1CCNCNC1
H 0.826 0.309 1.704
H 1.959 2.431 -1.382
C -1.094 0.863 0.109
H -1.664 1.145 -0.778
H -2.878 0.920 1.315
H 2.645 -1.492 1.584
H 3.096 0.859 1.514
H 3.509 0.453 -1.321
H -3.648 -2.941 -0.151
H -0.694 1.783 0.545
H 0.276 1.174 -2.040
H 2.469 -1.445 -0.157
C 0.859 -0.489 0.954
C 0.939 0.667 -1.336
H 3.878 1.907 -0.376
H -1.549 -0.005 2.042
H 1.498 -0.081 -1.913
C 3.176 1.081 -0.482
H -4.843 -2.199 -1.137
O -4.112 0.127 -0.578
O -2.574 -1.009 0.640
N -3.954 -2.145 -0.677
N 1.854 1.646 -0.754
C -3.599 -0.908 -0.227
H -0.334 -0.929 -0.774
H 0.343 -1.345 1.395
C -2.048 0.248 1.110
C 0.075 -0.037 -0.288
N 3.259 0.271 0.706
C 2.333 -0.857 0.754

## NC(=O)OCOCc1ccccc1, C9H11NO3

Harmonic vibrations (cm^-1): 42, 57, 66, 96, 104, 179, 251, 296, 372, 409, 413, 446, 469, 476, 490, 573, 624, 626, 666, 709, 749, 789, 821, 864, 891, 923, 968, 991, 1007, 1018, 1026, 1048, 1057, 1104, 1129, 1159, 1172, 1198, 1205, 1236, 1304, 1330, 1352, 1357, 1369, 1410, 1451, 1488, 1492, 1518, 1533, 1629, 1634, 1654, 1810, 3037, 3080, 3096, 3169, 3176, 3182, 3191, 3199, 3206, 3608, 3734
Zero-point energy: 122.6 kcal/mol
Entropy at 298.15 K (vibrations below 60 cm^-1 counted as 60): 451.8 J/(mol K)
Rotational constants (GHz): 1.206, 0.719, 0.596

24
NC(=O)OCOCc1ccccc1
H -2.776 1.389 0.149
C 2.432 -1.440 -0.289
H 3.255 -0.022 1.099
O -0.868 2.009 -0.277
H 1.056 0.603 2.046
H 3.391 -1.710 -0.707
C 0.036 -1.684 -0.224
C -1.914 1.804 0.670
C -1.386 -0.384 1.393
O -1.831 0.526 -1.708
H -2.186 -0.681 0.711
C 2.354 -0.490 0.727
C 1.122 -0.144 1.267
H 0.408 0.690 -2.796
H -0.871 -2.125 -0.616
N 0.244 1.388 -2.094
C -0.047 -0.739 0.795
H 1.320 -2.771 -1.556
C -0.903 1.227 -1.386
H -1.520 -0.913 2.336
O -1.508 0.996 1.720
H -2.122 2.780 1.094
C 1.270 -2.038 -0.762
H 1.043 1.729 -1.592